# Calculated isomers (isolated molecules, 298.15 K, from a machine-learned potential, ±1.2 kJ/mol)

## C8H13FO

isomer,ΔH relative to the lowest isomer listed (kJ/mol)
CC(=O)[C@@H]1CC[C@@H](CF)C1,1.1
CC(=O)[C@@H]1CC[C@H](CF)C1,0.0

## C14H14N4O3S

isomer,ΔH relative to the lowest isomer listed (kJ/mol)
O=C(N[C@@H]1CCN[C@@H]([N+](=O)[O-])S1)c1ccnc2ccccc12,0.0
O=C(N[C@@H]1CCN[C@H]([N+](=O)[O-])S1)c1ccnc2ccccc12,7.9

## C9H15NO2S2

isomer,ΔH relative to the lowest isomer listed (kJ/mol)
C[C@@]12CSCC[C@@H]1CS[C@H]([N+](=O)[O-])C2,21.5
C[C@@]12CSCC[C@H]1CS[C@@H]([N+](=O)[O-])C2,0.0
C[C@@]12CSCC[C@H]1CS[C@H]([N+](=O)[O-])C2,18.5
C[C@@]12CSCC[C@@H]1CS[C@@H]([N+](=O)[O-])C2,0.0

## C10H9F3N4O4S2

isomer,ΔH relative to the lowest isomer listed (kJ/mol)
CO[C@@]1(OC(F)(F)F)C[C@H]1NS(=O)(=O)c1cnc2cnsc2n1,1.5
CO[C@@]1(OC(F)(F)F)C[C@@H]1NS(=O)(=O)c1cnc2cnsc2n1,0.0

## C12H13NO4S

isomer,ΔH relative to the lowest isomer listed (kJ/mol)
CS(=O)(=O)[C@@H]1C(=O)NC(=O)[C@@H]1Cc1ccccc1,21.7
CS(=O)(=O)[C@@H]1C(=O)NC(=O)[C@H]1Cc1ccccc1,0.0

## C8H13NO

isomer,ΔH relative to the lowest isomer listed (kJ/mol)
CC(=O)/C=N\CC1CCC1,29.8
CC(=O)/C=N/CC1CCC1,0.0

## C20H30

isomer,ΔH relative to the lowest isomer listed (kJ/mol)
C[C@@H]1[C@@H]2CCCC[C@H]2CCC[C@@H]1[C@H](C)c1ccccc1,2.0
C[C@@H]1[C@H]2CCCC[C@@H]2CCC[C@@H]1[C@@H](C)c1ccccc1,5.4
C[C@@H]1[C@@H]2CCCC[C@H]2CCC[C@@H]1[C@@H](C)c1ccccc1,0.0
C[C@@H]1[C@H]2CCCC[C@H]2CCC[C@@H]1[C@@H](C)c1ccccc1,7.2

## C15H22FN3O2S

isomer,ΔH relative to the lowest isomer listed (kJ/mol)
CS(=O)(=O)[C@@]12CCCCC[C@@H]1CC[C@@H]2/C(F)=C\c1nc[nH]n1,0.0
CS(=O)(=O)[C@@]12CCCCC[C@@H]1CC[C@@H]2/C(F)=C/c1nc[nH]n1,14.9
CS(=O)(=O)[C@@]12CCCCC[C@@H]1CC[C@H]2/C(F)=C/c1nc[nH]n1,21.3
CS(=O)(=O)[C@@]12CCCCC[C@H]1CC[C@@H]2/C(F)=C\c1nc[nH]n1,14.0